**Computed bonds broken and formed (isolated molecules, 298.15 K, bond dissociation enthalpies in kcal/mol, ±0.5 kcal/mol)**

C=CCN(C=O)CCO + chloromethane (CCl) -> C=CCN(C)CCO + O=CCl
Broken: N-C in C=CCN(C=O)CCO 93.8, C-Cl in chloromethane (CCl) 83.6
Formed: N-C in C=CCN(C)CCO 78.6, C-Cl in O=CCl 82.9
ΔH = 177.4 - 161.5 = 15.9 kcal/mol

CC#CCN(C)C=O + hydrogen sulfide (S) -> CC#CS + N,N-dimethylformamide (CN(C)C=O)
Broken: C-C in CC#CCN(C)C=O 115.5, S-H in hydrogen sulfide (S) 90.9
Formed: C-S in CC#CS 107.3, C-H in N,N-dimethylformamide (CN(C)C=O) 93.4
ΔH = 206.4 - 200.7 = 5.7 kcal/mol

CC#CCN(C=O)CS + methane (C) -> CC#CCN(C)C=O + methanethiol (CS)
Broken: N-C in CC#CCN(C=O)CS 89.4, C-H in methane (C) 104.7
Formed: N-C in CC#CCN(C)C=O 93.7, C-H in methanethiol (CS) 94.8
ΔH = 194.1 - 188.5 = 5.6 kcal/mol